Calculated reaction enthalpies from bond strengths (gas phase, 298.15 K, bond dissociation enthalpies in kJ/mol, machine-learned potential, ±2 kJ/mol)

O=CCC=CC(=O)CF + hydrogen peroxide (OO) -> formic acid (O=CO) + O=C(C=CCO)CF
Broken: C-C in O=CCC=CC(=O)CF 269, O-O in hydrogen peroxide (OO) 210
Formed: C-O in formic acid (O=CO) 457, C-O in O=C(C=CCO)CF 316
ΔH = 479 - 773 = -294 kJ/mol

N#CCNS(=O)(=O)CF + ammonia (N) -> NCNS(=O)(=O)CF + hydrogen cyanide (C#N)
Broken: C-C in N#CCNS(=O)(=O)CF 465, N-H in ammonia (N) 449
Formed: C-N in NCNS(=O)(=O)CF 357, C-H in hydrogen cyanide (C#N) 528
ΔH = 914 - 885 = 29 kJ/mol

Cc1cccc(C(=O)OCC(F)(F)F)c1 + chlorine (ClCl) -> Cc1cc(C(=O)OCC(F)(F)F)ccc1Cl + hydrogen chloride (Cl)
Broken: C-H in Cc1cccc(C(=O)OCC(F)(F)F)c1 472, Cl-Cl in chlorine (ClCl) 242
Formed: C-Cl in Cc1cc(C(=O)OCC(F)(F)F)ccc1Cl 408, H-Cl in hydrogen chloride (Cl) 431
ΔH = 714 - 839 = -125 kJ/mol

CBc1ccc([N+](=O)[O-])cc1 + chloromethane (CCl) -> CCBc1ccc([N+](=O)[O-])cc1 + hydrogen chloride (Cl)
Broken: C-H in CBc1ccc([N+](=O)[O-])cc1 397, C-Cl in chloromethane (CCl) 350
Formed: C-C in CCBc1ccc([N+](=O)[O-])cc1 335, H-Cl in hydrogen chloride (Cl) 431
ΔH = 747 - 766 = -19 kJ/mol